Computed length of the C-C bond by substituent (isolated molecules):

| substituent | molecule | length of the C-C bond (Å) |
| --- | --- | --- |
| formyl | C#CCC(=O)C=O | 1.512 |
| phenoxy | C#CCC(=O)Oc1ccccc1 | 1.514 |
| acetyl | C#CCC(=O)C(C)=O | 1.515 |
| acetoxy | C#CCC(=O)OC(C)=O | 1.516 |
| H | C#CCC=O | 1.517 |
| 2-oxopropyl | C#CCC(=O)CC(C)=O | 1.525 |
| cyclopropyl | C#CCC(=O)C1CC1 | 1.526 |
| allyl | C#CCC(=O)CC=C | 1.528 |
| methyl | C#CCC(C)=O | 1.528 |